# Computed bond lengths and angles (gas phase, atoms numbered as in the SMILES, hydrogens last)

## CN(C)[C@H]1CSC[C@@H]1/C(=N/O)NS(=O)(=O)c1ncsn1

| bond | length (Å) |
| --- | --- |
| C1-N2 | 1.452 |
| N2-C3 | 1.448 |
| N2-C4 | 1.459 |
| C4-C5 | 1.534 |
| C5-S6 | 1.821 |
| S6-C7 | 1.814 |
| C7-C8 | 1.536 |
| C8-C9 | 1.500 |
| C9=N10 | 1.279 |
| N10-O11 | 1.409 |
| C9-N12 | 1.402 |
| N12-S13 | 1.628 |
| S13=O14 | 1.419 |
| S13=O15 | 1.420 |
| S13-C16 | 1.783 |
| C16:N17 | 1.360 |
| N17:C18 | 1.308 |
| C18:S19 | 1.707 |
| S19:N20 | 1.645 |
| C8-C4 | 1.548 |
| N20:C16 | 1.311 |

| angle | value (degrees) |
| --- | --- |
| C1-N2-C3 | 110.6 |
| C1-N2-C4 | 115.5 |
| C3-N2-C4 | 112.3 |
| N2-C4-C5 | 111.4 |
| N2-C4-C8 | 114.7 |
| C5-C4-C8 | 108.4 |
| C4-C5-S6 | 109.4 |
| C5-S6-C7 | 94.8 |
| S6-C7-C8 | 106.9 |
| C7-C8-C9 | 110.2 |
| C7-C8-C4 | 108.9 |
| C9-C8-C4 | 112.0 |
| C8-C9-N10 | 119.4 |
| C8-C9-N12 | 120.1 |

## CN(C)[C@H]1CSC[C@H]2CCC[C@@H]21

| bond | length (Å) |
| --- | --- |
| C1-N2 | 1.451 |
| N2-C3 | 1.450 |
| N2-C4 | 1.463 |
| C4-C5 | 1.536 |
| C5-S6 | 1.808 |
| S6-C7 | 1.810 |
| C7-C8 | 1.514 |
| C8-C9 | 1.527 |
| C9-C10 | 1.545 |
| C10-C11 | 1.548 |
| C11-C12 | 1.527 |
| C12-C4 | 1.520 |
| C12-C8 | 1.530 |

| angle | value (degrees) |
| --- | --- |
| C1-N2-C3 | 110.5 |
| C1-N2-C4 | 115.0 |
| C3-N2-C4 | 112.6 |
| N2-C4-C5 | 114.4 |
| N2-C4-C12 | 111.7 |
| C5-C4-C12 | 109.5 |
| C4-C5-S6 | 113.1 |
| C5-S6-C7 | 98.7 |
| S6-C7-C8 | 111.1 |
| C7-C8-C9 | 116.1 |
| C7-C8-C12 | 112.9 |
| C9-C8-C12 | 102.2 |
| C8-C9-C10 | 104.2 |
| C9-C10-C11 | 106.0 |

## CN(C)[C@H]1CSNC[C@H](C(C)(C)C)C1

| bond | length (Å) |
| --- | --- |
| C1-N2 | 1.450 |
| N2-C3 | 1.453 |
| N2-C4 | 1.468 |
| C4-C5 | 1.534 |
| C5-S6 | 1.811 |
| S6-N7 | 1.675 |
| N7-C8 | 1.460 |
| C8-C9 | 1.536 |
| C9-C10 | 1.554 |
| C10-C11 | 1.530 |
| C10-C12 | 1.531 |
| C10-C13 | 1.531 |
| C9-C14 | 1.539 |
| C14-C4 | 1.539 |

| angle | value (degrees) |
| --- | --- |
| C1-N2-C3 | 110.4 |
| C1-N2-C4 | 112.5 |
| C3-N2-C4 | 113.8 |
| N2-C4-C5 | 114.0 |
| N2-C4-C14 | 109.7 |
| C5-C4-C14 | 110.6 |
| C4-C5-S6 | 113.1 |
| C5-S6-N7 | 106.4 |
| S6-N7-C8 | 119.4 |
| N7-C8-C9 | 115.4 |
| C8-C9-C10 | 112.5 |
| C8-C9-C14 | 112.7 |
| C10-C9-C14 | 113.7 |
| C9-C10-C11 | 112.5 |

## CN(C)[C@H]1Cc2c(sc(Cl)c2S)CN1

| bond | length (Å) |
| --- | --- |
| C1-N2 | 1.458 |
| N2-C3 | 1.455 |
| N2-C4 | 1.452 |
| C4-C5 | 1.532 |
| C5-C6 | 1.499 |
| C6:C7 | 1.362 |
| C7:S8 | 1.720 |
| S8:C9 | 1.724 |
| C9-Cl10 | 1.709 |
| C9:C11 | 1.365 |
| C11-S12 | 1.750 |
| C7-C13 | 1.503 |
| C13-N14 | 1.455 |
| N14-C4 | 1.458 |
| C11:C6 | 1.434 |

| angle | value (degrees) |
| --- | --- |
| C1-N2-C3 | 109.1 |
| C1-N2-C4 | 110.8 |
| C3-N2-C4 | 112.3 |
| N2-C4-C5 | 111.5 |
| N2-C4-N14 | 108.0 |
| C5-C4-N14 | 112.2 |
| C4-C5-C6 | 110.1 |
| C5-C6-C7 | 122.3 |
| C5-C6-C11 | 125.1 |
| C7-C6-C11 | 112.6 |
| C6-C7-S8 | 112.3 |
| C6-C7-C13 | 122.8 |
| S8-C7-C13 | 124.9 |
| C7-S8-C9 | 91.0 |

## CN(C)[C@H]1N[C@H](/C=C(/OC(F)(F)F)[C@@H]2CCOC2)[C@H]([N+](=O)[O-])CS1

| bond | length (Å) |
| --- | --- |
| C1-N2 | 1.458 |
| N2-C3 | 1.453 |
| N2-C4 | 1.430 |
| C4-N5 | 1.449 |
| N5-C6 | 1.463 |
| C6-C7 | 1.506 |
| C7=C8 | 1.336 |
| C8-O9 | 1.395 |
| O9-C10 | 1.346 |
| C10-F11 | 1.318 |
| C10-F12 | 1.336 |
| C10-F13 | 1.332 |
| C8-C14 | 1.493 |
| C14-C15 | 1.544 |
| C15-C16 | 1.524 |
| C16-O17 | 1.415 |
| O17-C18 | 1.416 |
| C6-C19 | 1.538 |
| C19-N20 | 1.507 |
| N20=O21 | 1.224 |
| N20-O22 | 1.218 |
| C19-C23 | 1.512 |
| C23-S24 | 1.807 |
| S24-C4 | 1.853 |
| C18-C14 | 1.554 |

| angle | value (degrees) |
| --- | --- |
| C1-N2-C3 | 111.3 |
| C1-N2-C4 | 114.6 |
| C3-N2-C4 | 112.7 |
| N2-C4-N5 | 108.6 |
| N2-C4-S24 | 113.1 |
| N5-C4-S24 | 109.4 |
| C4-N5-C6 | 116.7 |
| N5-C6-C7 | 114.1 |
| N5-C6-C19 | 108.0 |
| C7-C6-C19 | 111.8 |
| C6-C7-C8 | 124.7 |
| C7-C8-O9 | 123.5 |
| C7-C8-C14 | 128.5 |
| O9-C8-C14 | 108.0 |

## CN(C)[C@H]1N[C@H](/C=C(/OC(F)(F)F)[C@@H]2CCOC2)[C@@H]([N+](=O)[O-])CS1

| bond | length (Å) |
| --- | --- |
| C1-N2 | 1.457 |
| N2-C3 | 1.462 |
| N2-C4 | 1.452 |
| C4-N5 | 1.444 |
| N5-C6 | 1.460 |
| C6-C7 | 1.496 |
| C7=C8 | 1.333 |
| C8-O9 | 1.402 |
| O9-C10 | 1.347 |
| C10-F11 | 1.331 |
| C10-F12 | 1.320 |
| C10-F13 | 1.335 |
| C8-C14 | 1.499 |
| C14-C15 | 1.527 |
| C15-C16 | 1.519 |
| C16-O17 | 1.425 |
| O17-C18 | 1.421 |
| C6-C19 | 1.543 |
| C19-N20 | 1.500 |
| N20=O21 | 1.225 |
| N20-O22 | 1.219 |
| C19-C23 | 1.521 |
| C23-S24 | 1.803 |
| S24-C4 | 1.837 |
| C18-C14 | 1.539 |

| angle | value (degrees) |
| --- | --- |
| C1-N2-C3 | 108.9 |
| C1-N2-C4 | 112.6 |
| C3-N2-C4 | 110.4 |
| N2-C4-N5 | 109.0 |
| N2-C4-S24 | 112.3 |
| N5-C4-S24 | 112.3 |
| C4-N5-C6 | 115.4 |
| N5-C6-C7 | 108.9 |
| N5-C6-C19 | 111.9 |
| C7-C6-C19 | 109.3 |
| C6-C7-C8 | 127.3 |
| C7-C8-O9 | 122.3 |
| C7-C8-C14 | 132.1 |
| O9-C8-C14 | 105.7 |